Conformers (calculated, isolated molecules, atoms numbered as in the SMILES, hydrogens last, ±0.4 kJ/mol):

**COCC(=O)Nc1cccc(Br)c1**

conformer: shape | relative energy (kJ/mol)
1: C1-O2-C3-C4 180°; O2-C3-C4-O5 180°; C3-C4-N6-C7 180°; C4-N6-C7-C8 0°; hydrogen bond N6-H···O2 2.02 Å | 0.0
2: C1-O2-C3-C4 180°; O2-C3-C4-O5 -179°; C3-C4-N6-C7 -180°; C4-N6-C7-C8 179°; hydrogen bond N6-H···O2 2.03 Å | 0.5
3: C1-O2-C3-C4 83°; O2-C3-C4-O5 -163°; C3-C4-N6-C7 178°; C4-N6-C7-C8 3°; hydrogen bond N6-H···O2 2.13 Å | 2.7
4: C1-O2-C3-C4 75°; O2-C3-C4-O5 -1°; C3-C4-N6-C7 -180°; C4-N6-C7-C8 -2° | 21.2
5: C1-O2-C3-C4 -74°; O2-C3-C4-O5 2°; C3-C4-N6-C7 180°; C4-N6-C7-C8 -178° | 21.8

**COCC(=O)Nc1cccc(C#N)c1**

1: C1-O2-C3-C4 -178°; O2-C3-C4-O5 -179°; C3-C4-N6-C7 -180°; C4-N6-C7-C8 -1°; hydrogen bond N6-H···O2 2.02 Å | 0.0
2: C1-O2-C3-C4 180°; O2-C3-C4-O5 -180°; C3-C4-N6-C7 -180°; C4-N6-C7-C8 180°; hydrogen bond N6-H···O2 2.03 Å | 1.2
3: C1-O2-C3-C4 -84°; O2-C3-C4-O5 164°; C3-C4-N6-C7 -178°; C4-N6-C7-C8 -3°; hydrogen bond N6-H···O2 2.12 Å | 3.2
4: C1-O2-C3-C4 -75°; O2-C3-C4-O5 2°; C3-C4-N6-C7 180°; C4-N6-C7-C8 2° | 22.0

**COCC(=O)Nc1cccc(C(=O)OC)c1**

1: C1-O2-C3-C4 -179°; O2-C3-C4-O5 179°; C3-C4-N6-C7 -179°; C4-N6-C7-C8 -5°; C10-C11-C12-O13 180°; hydrogen bond N6-H···O2 2.03 Å | 0.0
2: C1-O2-C3-C4 -180°; O2-C3-C4-O5 180°; C3-C4-N6-C7 -180°; C4-N6-C7-C8 0°; C10-C11-C12-O13 1°; hydrogen bond N6-H···O2 2.03 Å | 1.1
3: C1-O2-C3-C4 -83°; O2-C3-C4-O5 164°; C3-C4-N6-C7 -178°; C4-N6-C7-C8 -3°; C10-C11-C12-O13 -180°; hydrogen bond N6-H···O2 2.13 Å | 2.4
4: C1-O2-C3-C4 180°; O2-C3-C4-O5 -180°; C3-C4-N6-C7 -180°; C4-N6-C7-C8 179°; C10-C11-C12-O13 -2°; hydrogen bond N6-H···O2 2.04 Å | 2.8
5: C1-O2-C3-C4 -83°; O2-C3-C4-O5 164°; C3-C4-N6-C7 -178°; C4-N6-C7-C8 -3°; C10-C11-C12-O13 0°; hydrogen bond N6-H···O2 2.13 Å | 3.7

**COCC(=O)Nc1cccc(C2CC2)c1**

1: C1-O2-C3-C4 178°; O2-C3-C4-O5 178°; C3-C4-N6-C7 -179°; C4-N6-C7-C8 179°; C10-C11-C12-C13 -40°; hydrogen bond N6-H···O2 2.04 Å | 0.0
2: C1-O2-C3-C4 179°; O2-C3-C4-O5 -180°; C3-C4-N6-C7 180°; C4-N6-C7-C8 0°; C10-C11-C12-C13 33°; hydrogen bond N6-H···O2 2.03 Å | 0.4
3: C1-O2-C3-C4 179°; O2-C3-C4-O5 179°; C3-C4-N6-C7 -180°; C4-N6-C7-C8 1°; C10-C11-C12-C13 -133°; hydrogen bond N6-H···O2 2.04 Å | 4.2
4: C1-O2-C3-C4 -180°; O2-C3-C4-O5 -180°; C3-C4-N6-C7 -180°; C4-N6-C7-C8 -180°; C10-C11-C12-C13 55°; hydrogen bond N6-H···O2 2.03 Å | 4.5
5: C1-O2-C3-C4 -82°; O2-C3-C4-O5 163°; C3-C4-N6-C7 -178°; C4-N6-C7-C8 -3°; C10-C11-C12-C13 56°; hydrogen bond N6-H···O2 2.13 Å | 6.5

**COCC(=O)Nc1cccc(CN)c1**

1: C1-O2-C3-C4 178°; O2-C3-C4-O5 -180°; C3-C4-N6-C7 -179°; C4-N6-C7-C8 2°; C10-C11-C12-N13 -146°; hydrogen bond N6-H···O2 2.04 Å | 0.0
2: C1-O2-C3-C4 -177°; O2-C3-C4-O5 -179°; C3-C4-N6-C7 179°; C4-N6-C7-C8 -177°; C10-C11-C12-N13 39°; hydrogen bond N6-H···O2 2.04 Å | 0.9
3: C1-O2-C3-C4 83°; O2-C3-C4-O5 -164°; C3-C4-N6-C7 179°; C4-N6-C7-C8 -3°; C10-C11-C12-N13 144°; hydrogen bond N6-H···O2 2.13 Å | 2.0
4: C1-O2-C3-C4 178°; O2-C3-C4-O5 180°; C3-C4-N6-C7 -179°; C4-N6-C7-C8 1°; C10-C11-C12-N13 42°; hydrogen bond N6-H···O2 2.03 Å | 2.2
5: C1-O2-C3-C4 82°; O2-C3-C4-O5 -163°; C3-C4-N6-C7 178°; C4-N6-C7-C8 -172°; C10-C11-C12-N13 104°; hydrogen bond N6-H···O2 2.14 Å | 2.6

**COCC(=O)Nc1cccc(N)c1**

1: C1-O2-C3-C4 -179°; O2-C3-C4-O5 -179°; C3-C4-N6-C7 180°; C4-N6-C7-C8 178°; C10-C11-N12-H23 -158°; hydrogen bond N6-H···O2 2.04 Å | 0.0
2: C1-O2-C3-C4 -82°; O2-C3-C4-O5 163°; C3-C4-N6-C7 -178°; C4-N6-C7-C8 175°; C10-C11-N12-H23 -28°; hydrogen bond N6-H···O2 2.14 Å | 2.0
3: C1-O2-C3-C4 179°; O2-C3-C4-O5 179°; C3-C4-N6-C7 -179°; C4-N6-C7-C8 0°; C10-C11-N12-H23 -155°; hydrogen bond N6-H···O2 2.03 Å | 3.5
4: C1-O2-C3-C4 -82°; O2-C3-C4-O5 163°; C3-C4-N6-C7 -178°; C4-N6-C7-C8 -4°; C10-C11-N12-H23 26°; hydrogen bond N6-H···O2 2.13 Å | 5.4
5: C1-O2-C3-C4 74°; O2-C3-C4-O5 0°; C3-C4-N6-C7 -180°; C4-N6-C7-C8 -179°; C10-C11-N12-H23 27° | 20.2